Distorted molecules, computed positions (Å) and forces (eV/Å, ±0.009). Atoms in the order of the SMILES, hydrogens last

# NC/C=N\C(=O)CCF

Energy above the relaxed shape: 0.50 eV

atom x y z Fx Fy Fz
N1 0.05 -2.17 -1.43 0.04 -0.01 0.02
C2 1.06 -1.27 -0.88 0.12 0.00 -0.11
C3 0.79 0.11 -1.40 -0.02 0.08 0.16
N4 0.67 1.18 -0.73 0.78 0.09 0.51
C5 0.94 1.19 0.70 -10.21 0.64 -4.90
O6 1.93 1.12 1.19 8.52 -0.58 4.09
C7 -0.42 1.48 1.44 0.81 -0.06 0.17
C8 -1.65 0.83 0.87 0.28 -0.05 -0.13
F9 -1.47 -0.55 0.82 -0.03 -0.02 0.01
H10 0.34 -3.13 -1.34 -0.01 0.00 0.01
H11 -0.81 -2.06 -0.91 -0.02 0.00 0.01
H12 2.04 -1.58 -1.26 -0.02 -0.04 0.01
H13 1.12 -1.27 0.21 -0.02 -0.02 0.03
H14 0.66 0.18 -2.48 -0.13 -0.04 -0.02
H15 -0.57 2.57 1.44 0.06 -0.02 -0.02
H16 -0.25 1.17 2.47 -0.15 0.03 0.13
H17 -2.52 1.02 1.49 0.01 0.02 0.03
H18 -1.84 1.16 -0.15 0.00 0.00 0.00

# C=C[C@@H](O/C=C\C1CC1)P(C)C

Energy above the relaxed shape: 5.82 eV

atom x y z Fx Fy Fz
C1 1.05 -2.10 -1.56 -0.06 -1.65 -0.16
C2 -0.13 -2.47 -1.02 -0.20 1.56 0.97
C3 -0.74 -1.54 0.05 -0.82 1.07 -5.76
O4 0.11 -0.50 0.37 -1.14 0.46 -0.27
C5 0.95 -0.86 1.29 6.70 2.71 3.72
C6 2.06 0.06 1.73 -9.48 -0.58 -5.86
C7 2.03 1.48 1.27 3.47 2.23 -2.31
C8 0.96 2.52 0.95 1.26 -11.93 -3.70
C9 1.88 1.83 -0.32 -0.02 3.81 6.28
P10 -2.41 -0.96 -0.67 0.85 0.51 -0.85
C11 -2.96 0.13 0.76 0.39 -0.57 -4.60
C12 -1.69 0.30 -1.96 -9.44 7.14 12.25
H13 1.69 -1.24 -1.19 -1.04 -1.33 -0.68
H14 1.42 -2.88 -2.27 0.28 1.25 0.33
H15 -0.82 -3.31 -1.29 1.22 0.70 -0.06
H16 -1.06 -2.09 0.81 -0.89 -2.29 4.05
H17 0.95 -1.89 1.69 -0.21 0.52 -0.45
H18 2.67 -0.26 2.39 3.85 -1.93 4.16
H19 3.03 2.00 1.48 -1.51 -0.84 0.43
H20 0.02 2.08 0.99 -1.72 -0.37 -0.05
H21 1.04 3.40 1.15 1.28 9.34 2.17
H22 1.38 1.15 -0.85 -1.64 -2.05 -2.32
H23 2.52 2.64 -0.64 0.12 -0.78 -0.54
H24 -3.81 0.66 0.47 -1.45 1.26 -0.82
H25 -2.19 0.74 0.96 2.41 2.03 1.42
H26 -3.30 -0.51 1.43 -0.85 -2.73 3.58
H27 -1.19 -0.05 -2.58 7.18 -6.06 -10.58
H28 -0.96 0.91 -1.36 -1.10 -0.09 -0.51
H29 -2.66 0.94 -2.25 2.59 -1.38 0.14

# CC(=O)O[C@@H]1N[C@@H]1F

Energy above the relaxed shape: 0.30 eV

atom x y z Fx Fy Fz
C1 -1.42 2.06 0.24 -0.68 0.78 -0.77
C2 -0.19 1.27 -0.04 -1.65 -1.60 -0.02
O3 0.93 1.63 0.03 2.05 0.88 0.08
O4 -0.53 -0.02 -0.40 -0.98 0.69 -0.23
C5 0.53 -0.85 -0.63 0.87 -1.14 0.27
N6 0.24 -2.28 -0.49 -1.43 1.68 1.64
C7 1.05 -1.63 0.48 2.42 -0.73 1.42
F8 0.55 -1.45 1.76 0.03 -0.23 -1.25
H9 -1.14 3.09 0.51 -0.20 -0.53 -0.20
H10 -2.06 2.05 -0.68 0.56 0.09 0.92
H11 -2.00 1.61 1.04 0.09 -0.08 -0.04
H12 1.23 -0.59 -1.40 0.06 0.50 -0.39
H13 0.71 -2.89 -1.08 0.88 -0.89 -1.14
H14 2.17 -1.91 0.58 -2.03 0.58 -0.29

# C[C@@H](C#N)C[N+](=O)[O-]

Energy above the relaxed shape: 6.97 eV

atom x y z Fx Fy Fz
C1 0.68 1.19 -0.58 -0.47 0.99 -0.70
C2 0.63 -0.27 -0.13 -20.44 5.47 -15.59
C3 1.50 -0.51 0.54 32.14 -8.62 24.85
N4 2.65 -0.81 1.47 -9.58 2.47 -7.72
C5 -0.65 -0.60 0.63 -1.24 -0.05 -0.07
N6 -1.83 -0.39 -0.27 -0.17 -0.05 -0.09
O7 -1.78 -0.90 -1.38 0.02 0.02 0.05
O8 -2.75 0.27 0.17 0.01 0.02 0.02
H9 1.61 1.40 -1.10 0.01 -0.11 0.05
H10 -0.15 1.39 -1.26 -0.04 0.04 -0.04
H11 0.60 1.85 0.28 0.02 -0.14 0.05
H12 0.70 -0.93 -1.00 -0.52 -0.08 -0.73
H13 -0.68 -1.65 0.92 0.12 0.01 -0.05
H14 -0.80 0.04 1.49 0.14 0.03 -0.03

# FC(F)(F)O/C=C\c1cccc(-c2ccco2)c1

Energy above the relaxed shape: 5.73 eV

atom x y z Fx Fy Fz
F1 1.74 -4.29 1.31 -0.58 -1.09 0.99
C2 1.62 -3.69 0.18 2.21 -1.58 -3.50
F3 2.77 -4.04 -0.56 -0.77 0.10 1.00
F4 0.63 -4.06 -0.61 -0.88 -1.55 0.52
O5 1.49 -2.43 0.24 0.52 5.77 1.64
C6 2.47 -1.73 1.00 0.26 -3.28 -0.64
C7 2.59 -0.49 1.34 -20.66 -3.78 -13.86
C8 1.43 0.64 0.85 2.98 -2.60 2.16
C9 1.66 1.94 1.31 0.61 -3.53 -0.08
C10 0.68 2.81 1.14 -2.84 0.29 -2.36
C11 -0.48 2.52 0.33 1.05 3.89 2.54
C12 -0.62 1.24 -0.08 -2.92 4.64 -1.07
C13 -1.69 0.96 -0.92 -2.99 1.41 -0.25
C14 -2.21 -0.11 -1.49 -2.27 -3.22 -1.05
C15 -3.58 0.17 -2.01 3.17 -0.52 0.76
C16 -3.65 1.45 -1.72 -5.19 5.59 -0.70
O17 -2.66 2.03 -1.02 1.14 -2.29 -0.98
C18 0.24 0.35 0.24 4.19 -5.39 0.01
H19 3.25 -2.38 1.28 0.67 -0.81 0.34
H20 3.19 -0.17 1.78 16.56 8.31 11.96
H21 2.51 2.06 1.91 1.03 0.81 0.56
H22 0.87 3.74 1.48 -0.09 3.03 1.03
H23 -1.20 3.40 0.22 1.03 -1.81 -0.20
H24 -1.95 -1.18 -1.47 0.84 0.75 0.07
H25 -4.26 -0.46 -2.51 -0.28 -0.29 -0.28
H26 -4.57 2.24 -1.99 2.68 -2.31 0.88
H27 0.02 -0.60 -0.22 0.51 -0.55 0.50

# O=C(O)CCNC(=O)CS

Energy above the relaxed shape: 0.26 eV

atom x y z Fx Fy Fz
O1 -0.21 1.83 -1.72 -0.01 0.00 0.00
C2 0.59 2.11 -0.86 0.01 -0.01 0.00
O3 0.74 3.37 -0.41 0.00 0.01 0.00
C4 1.52 1.15 -0.19 0.02 0.00 0.01
C5 1.27 -0.28 -0.64 0.00 -0.05 -0.07
N6 -0.04 -0.75 -0.27 0.28 0.00 -0.14
C7 -0.26 -1.26 0.96 0.38 0.89 -0.47
O8 0.62 -1.42 1.79 -0.15 -0.15 0.03
C9 -1.70 -1.55 1.26 0.16 -4.09 1.72
S10 -2.93 -1.64 -0.01 -0.44 0.36 -0.57
H11 0.12 3.92 -0.89 0.00 0.00 0.00
H12 1.40 1.23 0.89 0.00 0.00 0.01
H13 2.54 1.46 -0.41 -0.02 -0.01 0.00
H14 2.00 -0.94 -0.18 0.00 0.02 -0.01
H15 1.36 -0.35 -1.72 0.02 0.00 -0.01
H16 -0.83 -0.54 -0.85 0.03 0.02 0.01
H17 -2.05 -0.93 2.05 -0.29 0.83 0.44
H18 -1.66 -2.61 1.80 -0.07 2.16 -1.07
H19 -2.48 -2.72 -0.65 0.09 0.01 0.12

# C=C(S)/C=C\CF

Energy above the relaxed shape: 7.37 eV

atom x y z Fx Fy Fz
C1 0.74 1.73 0.27 -2.66 -6.32 -6.29
C2 0.18 0.86 -1.07 1.06 1.77 5.72
S3 -0.76 1.73 -2.24 5.64 5.86 0.79
C4 0.10 -0.64 -1.11 -2.82 4.44 13.88
C5 -0.03 -1.41 0.23 4.02 -4.19 -15.91
C6 -0.15 -1.11 1.49 -10.63 3.62 4.43
F7 0.75 -0.76 2.31 3.87 -0.14 2.71
H8 0.59 2.72 0.19 -0.28 3.14 0.08
H9 1.32 1.17 0.95 0.78 -0.30 0.73
H10 -1.56 0.92 -2.41 -5.42 -5.56 -1.13
H11 0.51 -0.97 -1.86 3.19 -4.63 -7.92
H12 0.14 -2.64 -0.23 -0.63 3.32 1.98
H13 -0.87 -0.09 1.43 1.30 -1.75 -0.05
H14 -1.08 -1.81 1.80 2.56 0.75 0.96

# O=C1OCC[C@@H]1c1ccncc1

Energy above the relaxed shape: 3.81 eV

atom x y z Fx Fy Fz
O1 2.32 -0.18 1.41 -0.14 0.03 -0.14
C2 2.00 -0.11 0.26 1.63 -0.26 -0.62
O3 2.83 0.35 -0.71 0.17 0.17 -0.06
C4 2.19 0.30 -1.99 0.12 0.01 -0.02
C5 0.70 0.26 -1.69 0.32 0.07 -0.43
C6 0.67 -0.52 -0.38 5.45 0.12 -3.02
C7 -0.21 0.00 0.48 -11.08 -9.27 0.42
C8 -1.59 -1.16 0.51 1.36 2.39 0.60
C9 -2.71 -0.87 1.29 1.59 -1.25 -1.62
N10 -2.83 0.23 2.03 0.88 2.10 0.80
C11 -1.80 1.08 2.00 -2.30 -1.23 0.47
C12 -0.64 0.88 1.26 2.46 5.84 2.36
H13 2.53 -0.59 -2.51 0.01 -0.01 0.00
H14 2.50 1.18 -2.55 -0.01 -0.02 0.00
H15 0.31 1.26 -1.53 0.02 -0.06 -0.03
H16 0.12 -0.21 -2.49 -0.02 -0.02 0.04
H17 0.75 -1.59 -0.58 -0.64 0.08 0.48
H18 -1.55 -2.08 -0.06 0.23 0.00 -0.09
H19 -3.54 -1.56 1.31 -0.01 -0.06 -0.01
H20 -1.90 1.97 2.62 0.13 -0.03 -0.09
H21 0.16 1.61 1.31 -0.17 1.37 0.96